# Calculated enthalpies of isomers (gas phase, 298.15 K)

## C9H12 (±0.8 kJ/mol)

isomer: enthalpy above the lowest of these (kJ/mol)
C#CC/C=C/C=C\CC: 5
C#CC/C=C/C=C/CC: 0
C#CC/C=C\C=C/CC: 14
C#CC/C=C\C=C\CC: 8

## C15H21NO (±1.1 kJ/mol)

CC(=O)N[C@H]1CC[C@H](Cc2ccccc2)CC1: 0
CC(=O)N[C@H]1CC[C@@H](Cc2ccccc2)CC1: 4

## C6H13NO2S (±0.8 kJ/mol)

C[C@@H]1CNC[C@@H]1S(C)(=O)=O: 16
C[C@@H]1CNC[C@H]1S(C)(=O)=O: 0

## C12H12OS (±3 kJ/mol)

OCCc1cc(S)c2ccccc2c1: 0
COc1cccc2ccc(SC)cc12: 33

## C10H11F3N2O2 (±1.1 kJ/mol)

CO/C(Cc1ccncc1)=N/COC(F)(F)F: 0
CO/C(Cc1ccncc1)=N\COC(F)(F)F: 12

## C10H19N3O2 (±3 kJ/mol)

C=CN1CN[C@@H](CCO)[C@@H](NC(C)=O)C1: 12
CCO[C@@H](CO)n1cnnc1C(C)(C)C: 63
CN1C[C@@H](C(=O)O)C[C@@H]2CNCNC[C@H]21: 0